Length of the C=S bond by substituent (computed, isolated molecules)

substituent	molecule	length of the C=S bond (Å)
methoxy	COC(=S)Cc1ccco1	1.630
acetamido	CC(=O)NC(=S)Cc1ccco1	1.633
4-methylphenyl	Cc1ccc(C(=S)Cc2ccco2)cc1	1.634
H	S=CCc1ccco1	1.613
methoxycarbonyl	COC(=O)C(=S)Cc1ccco1	1.614
4-aminophenyl	Nc1ccc(C(=S)Cc2ccco2)cc1	1.638
ethyl	CCC(=S)Cc1ccco1	1.623
4-fluorophenyl	Fc1ccc(C(=S)Cc2ccco2)cc1	1.633
formyl	O=CC(=S)Cc1ccco1	1.618
aminomethyl	NCC(=S)Cc1ccco1	1.620